One bond to hydrogen stretched or pressed, computed positions (bohr) and forces (hartree/bohr, ±0.00018). Atoms in the order of the SMILES, hydrogens last

molecule    bond    relaxed length (bohr)  length (bohr)  force on H, away from its neighbour (hartree/bohr)  energy above the relaxed shape (hartree)
C#C/C=N/CF  C5–H10  2.057                  1.893          0.0728                                              0.0055

C#C/C=N/CF:

atom x y z Fx Fy Fz
C1 -4.335 -3.286 1.330 -0.0002 0.0001 -0.0001
C2 -2.493 -2.115 0.673 0.0004 0.0000 -0.0001
C3 -0.261 -0.854 -0.194 -0.0005 -0.0005 -0.0001
N4 0.202 1.411 0.471 -0.0013 -0.0004 -0.0002
C5 2.442 2.586 -0.438 -0.0396 -0.0163 -0.0544
F6 3.916 1.075 -1.993 0.0007 -0.0011 -0.0013
H7 -5.973 -4.277 1.927 -0.0001 -0.0001 0.0001
H8 0.987 -1.922 -1.428 -0.0001 0.0002 0.0001
H9 1.913 4.253 -1.522 -0.0008 -0.0006 -0.0009
H10 3.508 3.083 1.045 0.0413 0.0187 0.0569